Calculated electron affinities of radicals (isolated molecules, 298.15 K, machine-learned potential, ±0.4 kcal/mol):

radical: anion | electron affinity (kcal/mol)
- OCC[N]CC1CC1: OCC[N-]CC1CC1 | 30.5
- OCC[N]Cc1ccccc1: OCC[N-]Cc1ccccc1 | 34.1
- OCC[N]CO: OCC[N-]CO | 40.0
- OCC[N]CC(F)(F)F: OCC[N-]CC(F)(F)F | 42.0
- [O]CCNCC1CC1: [O-]CCNCC1CC1 | 48.5
- [O]CCNCc1ccccc1: [O-]CCNCc1ccccc1 | 49.1
- [O]CCNCS: [O-]CCNCS | 50.2
- [O]CCNCF: [O-]CCNCF | 50.7
- [O]CCNCC(F)(F)F: [O-]CCNCC(F)(F)F | 55.2
- OCCNC[S]: OCCNC[S-] | 58.7
- [O]CNCCO: [O-]CNCCO | 60.4
- [O]CCNCO: [O-]CCNCO | 62.6